Calculated geometry (gas phase, Å, at the energy minimum)

N#C[C@@](N)(CS)CCO, C5H10N2OS

19
N#C[C@@](N)(CS)CCO C5H10N2OS
H -0.269 -1.794 0.864
S -0.573 2.468 0.984
H -0.344 -1.661 -1.562
C -0.128 1.441 -0.432
H 1.825 -1.106 -0.842
H -0.436 -0.248 -2.370
C -0.534 -0.036 -0.330
N -3.170 -0.140 -0.212
C 1.559 -0.679 1.019
C -2.014 -0.096 -0.246
H -0.550 1.868 -1.341
H 0.956 1.495 -0.516
N -0.047 -0.692 -1.547
O 2.243 -1.364 -0.012
H -0.400 -0.304 1.791
C 0.044 -0.749 0.901
H -1.899 2.386 0.815
H 1.886 0.364 1.080
H 1.851 -1.155 1.954

Rotational constants (GHz): 1.636, 1.075, 0.800

C=C[C@@H](N/C=C/[C@@H]1CO1)c1ccncc1, C12H14N2O

29
C=C[C@@H](N/C=C/[C@@H]1CO1)c1ccncc1 C12H14N2O
C 1.282 -0.459 -1.375
H 1.790 1.667 1.007
C -2.380 0.187 0.058
H -1.123 4.396 1.772
H -0.314 1.707 -0.590
C -0.879 3.641 1.039
H 0.215 -0.420 -1.548
N -2.950 -1.923 1.057
C -1.734 -1.934 1.607
O 3.479 -1.372 -2.063
C 2.075 -1.292 -2.306
H 0.187 -0.999 1.887
C -3.251 -0.868 0.295
C 1.861 0.186 -0.354
C -0.500 2.419 1.404
N 1.219 0.931 0.625
C -0.162 1.326 0.429
H 1.823 -1.195 -3.358
C -0.790 -0.929 1.430
H -1.500 -2.795 2.220
C 2.694 -2.557 -1.891
H -0.429 2.152 2.453
H -0.958 3.915 -0.005
H 2.569 -2.871 -0.863
C -1.115 0.163 0.636
H -4.238 -0.868 -0.149
H 2.933 0.111 -0.228
H -2.686 1.015 -0.569
H 2.883 -3.336 -2.619

Rotational constants (GHz): 0.764, 0.403, 0.298

C=C[C@@H](N/C=C\[C@@H]1CO1)c1ccncc1, C12H14N2O

29
C=C[C@@H](N/C=C\[C@@H]1CO1)c1ccncc1 C12H14N2O
H 1.372 2.536 3.162
C 1.808 -1.138 -0.501
H -0.566 -0.223 1.735
H -1.139 -1.342 -0.739
C -1.384 -0.294 -0.856
C -2.446 0.041 -1.607
H 1.708 1.664 0.901
C -2.071 2.442 -2.496
O -2.400 2.494 -1.102
C 0.955 1.241 1.556
H -2.516 3.227 -3.093
H -0.880 1.511 -0.145
H -1.037 2.199 -2.706
C 1.270 -2.066 1.622
C 0.158 0.105 0.979
H -3.988 1.499 -2.073
C 1.081 -1.059 0.683
H -3.011 -0.762 -2.059
C 0.775 1.719 2.785
H 0.730 -2.056 2.560
H 1.683 -0.389 -1.270
H 0.024 1.303 3.444
C -2.923 1.409 -1.895
C 2.167 -3.091 1.345
N -0.504 0.576 -0.230
C 2.681 -2.203 -0.682
N 2.872 -3.175 0.214
H 2.324 -3.885 2.063
H 3.256 -2.283 -1.596

Rotational constants (GHz): 1.047, 0.331, 0.282

C=C[C@@H](N/C=C\[C@H]1CO1)c1ccncc1, C12H14N2O

29
C=C[C@@H](N/C=C\[C@H]1CO1)c1ccncc1 C12H14N2O
O 0.765 3.220 1.370
H -1.141 -0.945 2.200
H -3.488 0.180 0.568
C 1.804 2.152 -0.630
H 2.776 3.497 0.794
H 1.178 0.311 -1.394
C 1.808 3.229 0.383
C -0.827 -0.303 0.119
H 0.009 1.336 1.087
H 1.011 5.252 0.815
C 0.867 -2.200 0.088
N 0.269 0.591 0.456
H -0.015 4.233 -0.327
H -1.474 0.120 -0.661
C -1.061 -2.380 -1.293
C -1.663 -0.523 1.348
H 1.489 -1.659 0.787
C 1.241 -3.459 -0.369
H -3.532 -0.429 2.313
C -0.601 -3.629 -1.688
H -1.166 -4.218 -2.399
H 2.158 -3.913 -0.016
C 1.088 1.018 -0.578
H -1.990 -1.993 -1.690
H 2.460 2.294 -1.478
C -0.316 -1.640 -0.381
C 0.779 4.277 0.407
N 0.533 -4.178 -1.243
C -2.962 -0.242 1.415

Rotational constants (GHz): 1.103, 0.320, 0.271

C=C[C@@H]1[C@@H](C[C@H](C=O)Cc2ccccc2)NC[C@H]1C(=O)OC, C18H23NO3

45
C=C[C@@H]1[C@@H](C[C@H](C=O)Cc2ccccc2)NC[C@H]1C(=O)OC C18H23NO3
C -1.072 0.044 2.134
H -2.091 -0.144 -0.460
C -0.091 -1.132 -2.156
H -0.774 -1.892 -4.691
H -3.810 0.044 2.410
C 2.428 -1.323 -5.644
C -0.413 0.314 -1.731
C -3.343 -0.925 2.532
N 0.949 0.537 0.924
H 0.783 1.541 0.914
H -1.026 -1.674 -2.322
O -0.176 2.549 3.372
H -0.710 1.014 -3.815
H 1.773 -0.843 2.243
C 1.367 0.169 2.270
H 3.064 -1.365 -6.517
H 0.543 0.844 -1.657
H 2.541 -0.563 -2.341
H 2.144 0.837 2.635
H -0.138 -1.197 0.647
C 0.782 -1.217 -3.380
O -2.286 1.497 -2.672
H -1.408 1.441 -0.205
H 3.994 -0.657 -4.335
C 1.087 -1.672 -5.739
C 0.085 0.173 3.156
H 1.001 3.224 5.595
H -1.582 -2.052 2.564
C -2.021 -1.066 2.438
C 0.225 2.554 5.956
C -1.144 0.398 -0.397
C -1.196 0.998 -2.824
H -3.987 -1.768 2.734
O 0.237 1.330 5.211
H 0.410 2.270 6.985
C 0.271 -1.619 -4.612
C 0.013 1.477 3.897
H 0.095 -0.645 3.873
C 2.132 -0.871 -3.296
C -0.345 -0.129 0.776
H 0.420 -1.619 -1.326
C 2.950 -0.924 -4.417
H -1.616 0.990 2.101
H 0.673 -1.986 -6.687
H -0.740 3.042 5.858

Rotational constants (GHz): 0.569, 0.115, 0.107